Computed enthalpies of isomers (gas phase, 298.15 K):

C12H21FS (±0.01 eV):

isomer: ΔH relative to the lowest isomer listed (eV)
- CC(C)[C@](C)(F)[C@@H]1C[C@H]2CCS[C@H]2C1: 0.000
- CC(C)[C@](C)(F)[C@H]1C[C@@H]2CCS[C@@H]2C1: 0.009
- CC(C)[C@](C)(F)[C@H]1C[C@H]2CCS[C@@H]2C1: 0.358
- CC(C)[C@](C)(F)[C@H]1C[C@@H]2CCS[C@H]2C1: 0.372

C20H26O3 (±0.014 eV):

- C=C[C@H]1C[C@@H](C(=O)Cc2ccccc2)C[C@H](C(=O)O)C[C@H]1CC: 0.000
- C=C[C@H]1C[C@H](C(=O)Cc2ccccc2)C[C@@H](C(=O)O)C[C@@H]1CC: 0.000
- C=C[C@H]1C[C@H](C(=O)Cc2ccccc2)C[C@@H](C(=O)O)C[C@H]1CC: 0.006
- C=C[C@H]1C[C@H](C(=O)Cc2ccccc2)C[C@H](C(=O)O)C[C@H]1CC: 0.033

C17H31NOS (±0.013 eV):

- CS[C@H]1COC[C@H]2[C@H]([C@H](C)C3CCCCCC3)CN[C@H]21: 0.000
- CS[C@H]1COC[C@H]2[C@H]([C@@H](C)C3CCCCCC3)CN[C@H]21: 0.190
- CS[C@H]1COC[C@H]2[C@H]([C@@H](C)C3CCCCCC3)CN[C@@H]21: 0.209
- CS[C@H]1COC[C@H]2[C@@H]([C@H](C)C3CCCCCC3)CN[C@@H]21: 0.313

C14H15NO (±0.03 eV):

- NCc1ccc(Cc2ccccc2)c(O)c1: 0.000
- N#C[C@H]1C[C@H](Cc2ccccc2)CCC1=O: 0.102
- C=C(C)c1ccc(-c2ccc(OC)cc2)[nH]1: 0.827
- CC(C)c1coc(/C=N/c2ccccc2)c1: 0.968
- N#Cc1ccc(C[C@H](CC=O)C2CC2)cc1: 1.273
- C=C/C=C(\CC=C)C(=O)c1ccc(N)cc1: 1.496
- C=C(CC)CO/C=C\c1ccc(C#N)cc1: 1.599
- C#CN1CC[C@H](Cc2ccccc2)CC1=O: 1.621
- C=C(CC#N)CO/C=C\c1ccc(C)cc1: 1.633
- COc1ccc([C@H]2C[C@H]2/C=C/CC#N)cc1: 2.104
- C#C/C=C\N[C@H](C=C)c1ccc(OC)cc1: 3.376
- C#CC[C@H](C=C)N/C=C\Oc1ccccc1: 3.543

C8H9NO3 (±0.01 eV):

- C#C[C@H]1C[C@H](NC(C)=O)C(=O)O1: 0.000
- C#C[C@H]1C[C@@H](NC(C)=O)C(=O)O1: 0.006

C7H17NOSi (±0.009 eV):

- CO/C(C)=N/C[Si](C)(C)C: 0.000
- CO/C(C)=N\C[Si](C)(C)C: 0.173